Calculated geometry and vibrations (gas phase, Å, at the energy minimum)

C=COc1ncc(/N=C/c2csnn2)nc1S, C9H7N5OS2:

24
C9H7N5OS2
N 1.0975 2.4712 5.6667
C 0.9682 1.2710 3.7950
C -1.0218 0.5759 -1.2555
N -0.5848 0.7840 -0.0349
C 0.7206 -1.1887 -0.2657
H 1.4255 -1.8914 0.1523
N 0.6068 2.3969 4.4845
H -0.0383 -2.4309 -3.5552
N 0.2802 -1.4095 -1.5161
H -0.9497 -2.7034 -5.8437
C 1.7920 0.4315 4.5069
H 2.2025 -0.5068 4.1766
H -0.1967 1.8523 2.0519
C -0.5732 -0.5463 -1.9990
H -2.2194 2.4602 -0.9240
C 0.4660 1.0819 2.4412
N 0.8070 0.0482 1.7702
C -0.7265 -1.7427 -4.0178
C 0.2947 -0.1009 0.4725
S -2.1703 1.6706 -2.0032
S 2.0579 1.1235 6.0110
H -1.9172 -1.1263 -5.6365
C -1.2314 -1.8581 -5.2379
O -1.0897 -0.6624 -3.2392

Frequencies (harmonic, cm-1): 20, 32, 50, 53, 80, 109, 126, 151, 151, 220, 227, 303, 308, 325, 388, 432, 433, 471, 478, 532, 537, 562, 636, 642, 684, 696, 706, 746, 789, 815, 815, 853, 885, 905, 922, 929, 968, 983, 991, 1006, 1008, 1128, 1144, 1180, 1212, 1275, 1286, 1304, 1322, 1332, 1394, 1411, 1426, 1453, 1527, 1572, 1620, 1665, 1698, 2708, 3121, 3177, 3214, 3243, 3269, 3280
Zero-point energy: 98.5 kcal/mol
Entropy at 298.15 K (vibrations below 60 cm^-1 counted as 60): 535.4 J/(mol K)
Rotational constants (GHz): 1.267, 0.132, 0.120

O=[N+]([O-])[C@@H]1CC[C@@H]1c1ccc(F)cc1, C10H10FNO2:

24
C10H10FNO2
C -1.3485 1.4267 1.0607
C -0.1194 -1.4098 0.5000
H -1.2201 0.7337 1.8873
C 0.1582 -2.7363 0.1907
C 0.0726 -2.1934 -2.1666
H -2.4056 1.6377 0.9245
H -1.0143 1.4523 -1.0792
C 0.2474 -3.1018 -1.1389
H -0.0063 2.8666 2.1744
H -0.3442 -0.1497 -2.6299
H -0.7728 3.5236 0.7078
C -0.3043 -0.4614 -0.5071
H -0.1813 -1.1193 1.5389
F 0.5096 -4.3823 -1.4445
O 2.6137 0.8048 0.2840
C -0.5734 0.9790 -0.2014
O 1.4600 0.8347 2.1198
C 0.5960 1.9222 0.2422
C -0.3843 2.6270 1.1862
C -0.2033 -0.8731 -1.8375
H 0.1500 -2.5203 -3.1925
N 1.6480 1.1417 0.9499
H 1.1173 2.4751 -0.5304
H 0.3051 -3.4777 0.9616

Frequencies (harmonic, cm-1): 34, 54, 79, 96, 153, 206, 260, 300, 320, 403, 423, 429, 469, 518, 549, 613, 645, 669, 722, 738, 777, 828, 831, 852, 870, 902, 926, 953, 961, 977, 1001, 1034, 1042, 1079, 1115, 1127, 1182, 1209, 1230, 1246, 1262, 1269, 1275, 1289, 1320, 1327, 1345, 1377, 1406, 1452, 1472, 1499, 1556, 1605, 1642, 1660, 3069, 3087, 3093, 3150, 3156, 3163, 3178, 3201, 3217, 3219
Zero-point energy: 117.4 kcal/mol
Entropy at 298.15 K (vibrations below 60 cm^-1 counted as 60): 449.5 J/(mol K)
Rotational constants (GHz): 1.436, 0.430, 0.399

FC(F)(F)c1ccc(C2=C[C@@H](C3CCC3)C2)cc1, C15H15F3:

33
C15H15F3
F 6.2740 -0.4770 1.4705
H -4.2053 1.5433 0.8273
F 6.1864 -1.7642 -0.2561
C 5.5952 -1.4845 0.9107
C -4.5392 2.0920 -1.2654
C -0.0059 -0.3509 0.3358
F 5.7736 -2.5554 1.7001
C -2.6960 1.1360 -0.6952
C 3.4154 -1.7537 -0.2814
H -3.3171 3.0221 0.4087
H -5.6214 2.0663 -1.1634
H -4.2630 2.9267 -1.9074
H -0.8354 -0.5228 -1.7108
H -0.8535 1.0359 1.8717
C -3.6912 2.0753 0.0253
C -3.8230 0.7933 -1.6975
H 1.6785 0.6380 2.2066
H -2.8331 -0.5826 0.5737
H -1.9196 1.7252 -1.1915
H 4.0909 0.1656 2.4304
C -0.9099 0.3929 1.0033
C 1.4164 -0.6227 0.4855
C -1.0098 -0.8503 -0.6845
H -3.5574 0.6766 -2.7458
C 2.1644 -0.0326 1.5110
H 1.4901 -1.9415 -1.2046
C 2.0587 -1.4837 -0.4064
H -4.3725 -0.0897 -1.3678
C 3.5172 -0.2966 1.6406
H 3.9066 -2.4170 -0.9780
H -1.1988 -1.9240 -0.6752
C 4.1427 -1.1578 0.7410
C -2.0578 0.0178 0.0888

Frequencies (harmonic, cm-1): 6, 28, 38, 46, 75, 104, 136, 165, 178, 204, 216, 320, 354, 379, 387, 409, 423, 455, 474, 509, 528, 586, 602, 627, 643, 704, 741, 764, 786, 790, 843, 853, 868, 890, 911, 922, 938, 958, 960, 977, 981, 992, 1002, 1035, 1064, 1067, 1092, 1097, 1119, 1126, 1175, 1192, 1202, 1203, 1206, 1208, 1222, 1237, 1258, 1263, 1269, 1271, 1291, 1303, 1314, 1336, 1347, 1358, 1405, 1444, 1477, 1482, 1490, 1517, 1552, 1618, 1655, 1669, 3026, 3039, 3045, 3050, 3054, 3069, 3100, 3112, 3115, 3132, 3185, 3187, 3188, 3211, 3212
Zero-point energy: 165.9 kcal/mol
Entropy at 298.15 K (vibrations below 60 cm^-1 counted as 60): 536.0 J/(mol K)
Rotational constants (GHz): 1.683, 0.127, 0.123

CC[C@@H]1CC[C@@H]2[C@@H](S(=O)(=O)c3ccncc3)C[C@]3(NC)SCN[C@]123, C17H25N3O2S2:

49
C17H25N3O2S2
H 4.2141 -1.7677 2.8466
C 3.9092 -2.5070 2.1066
N -0.3570 -1.0941 1.6814
H 0.5017 1.3418 2.5921
H 1.8357 -2.5202 2.6657
N -5.0434 2.8745 -2.2469
H 4.1264 -3.4939 2.5117
H 2.7642 -0.8271 0.3129
C -0.8014 -2.4729 1.5220
H -0.1297 -3.2144 1.9589
H -1.8110 -0.3431 -1.3039
C -4.0252 2.5611 -3.0512
C -0.7831 -0.0382 -1.1300
C -4.7584 3.1549 -0.9725
S -0.7746 2.7090 -0.6856
H 1.7902 -2.1733 -1.1931
N 1.1722 -1.4762 -1.5900
H 2.1912 -0.1745 3.2030
H -1.8993 2.2647 -3.3176
C -2.4336 2.7902 -1.3020
C 0.7223 -1.9501 -2.8938
O 0.1113 2.8427 -1.8069
H -1.4357 0.9740 0.7168
C 0.7122 0.7774 0.5203
H -0.3626 0.3531 -2.0567
C 2.3277 0.1809 2.1788
C 0.1139 -1.2271 -0.6461
H 1.4356 0.9646 -0.2803
H 0.1486 -1.1740 -3.3956
C 2.1136 -0.9949 1.1762
H 1.7238 2.2731 1.7475
H -1.7934 -2.5924 1.9527
H 1.5936 -2.1676 -3.5064
C -0.6662 1.0568 -0.0498
H 2.1415 -3.1458 1.0566
H -3.2780 3.3808 0.5865
C -2.6997 2.5038 -2.6328
O -0.6787 3.6073 0.4292
C 1.2821 1.2840 1.8325
H 3.3451 0.5620 2.1165
H 0.1028 -2.8521 -2.8310
C -3.4719 3.1284 -0.4458
S -0.8984 -2.7441 -0.2669
H -0.0338 -0.9363 2.6281
C 0.6751 -0.7391 0.7044
H -4.2806 2.3488 -4.0808
H -5.5988 3.4176 -0.3439
C 2.4321 -2.3622 1.7627
H 4.5282 -2.3634 1.2202

Frequencies (harmonic, cm-1): 17, 32, 38, 41, 72, 83, 109, 118, 137, 160, 172, 173, 178, 186, 209, 217, 232, 254, 259, 270, 308, 309, 339, 361, 379, 386, 399, 421, 433, 466, 488, 523, 542, 547, 570, 606, 618, 670, 671, 696, 715, 743, 749, 772, 796, 806, 825, 828, 842, 856, 893, 918, 931, 953, 964, 978, 981, 987, 1001, 1003, 1007, 1018, 1030, 1040, 1062, 1087, 1088, 1096, 1100, 1119, 1126, 1138, 1153, 1157, 1164, 1180, 1189, 1196, 1206, 1215, 1236, 1240, 1245, 1252, 1254, 1261, 1284, 1297, 1301, 1304, 1316, 1328, 1346, 1346, 1354, 1360, 1375, 1408, 1418, 1429, 1434, 1452, 1463, 1480, 1490, 1494, 1498, 1504, 1508, 1514, 1515, 1520, 1528, 1533, 1609, 1624, 2993, 3012, 3027, 3030, 3035, 3036, 3037, 3056, 3065, 3069, 3096, 3097, 3101, 3101, 3110, 3119, 3130, 3137, 3142, 3181, 3183, 3212, 3214, 3516, 3519
Zero-point energy: 259.2 kcal/mol
Entropy at 298.15 K (vibrations below 60 cm^-1 counted as 60): 657.2 J/(mol K)
Rotational constants (GHz): 0.386, 0.140, 0.125

CC[C@@H]1CC[C@@H]2[C@H](S(=O)(=O)c3ccncc3)C[C@]3(NC)SCN[C@]123, C17H25N3O2S2:

49
C17H25N3O2S2
C -3.2832 0.3127 -1.5181
H 1.0820 6.5746 -0.1684
H -0.6296 -5.8689 -0.8705
H 2.9259 -0.7337 -1.5998
C 0.6049 1.1560 -0.4092
H 0.8608 -5.1353 -1.4525
H -2.1628 -1.3611 -1.6825
C -1.3630 -0.3575 -0.1513
O 1.7466 1.0915 1.9713
H -0.8064 1.1906 1.2538
C -0.0632 -1.1912 -0.1408
H 2.0074 -2.8910 -2.0390
H -3.7116 0.1447 -2.5034
H -1.4764 1.8443 -0.2256
C -0.8883 -1.7373 2.0403
S -2.3908 -1.0094 1.2370
C -0.4266 -3.7691 -0.3634
H 2.0564 4.3321 -0.6823
H 0.0471 -3.9598 0.6014
S 1.7982 1.8243 0.7319
N -2.0076 -0.3910 -1.4383
C 2.2225 -1.0578 -0.8364
N 0.2859 -1.4077 1.2610
C -0.8287 1.0672 0.1729
C 1.4312 4.4841 0.1856
C 0.3880 3.6721 2.1920
H -1.4972 -3.6456 -0.1789
C -0.2020 -4.9587 -1.2884
H 0.5656 -0.2897 -1.9029
H 2.1132 -3.1764 -0.3082
C 0.9160 -0.2791 -0.8681
C 1.1595 3.4429 1.0626
H -0.7855 -1.3449 3.0486
H -4.0020 -0.0166 -0.7601
C -0.0974 4.9609 2.3895
H -0.6644 -4.7880 -2.2616
C 1.7037 -2.5087 -1.0657
H 0.7413 -0.5924 1.6531
H 0.6665 1.8447 -1.2519
H -0.2756 -2.3342 -1.9394
H -1.0532 -2.8104 2.0906
O 3.0400 1.9722 0.0329
H -0.7021 5.1870 3.2575
N 0.1391 5.9767 1.5570
H 0.1902 2.8796 2.8984
H -3.1313 1.3836 -1.4032
C 0.8941 5.7314 0.4827
C 0.1471 -2.4844 -0.9401
H 2.7156 -0.9734 0.1299

Frequencies (harmonic, cm-1): 26, 40, 45, 71, 74, 96, 103, 125, 132, 158, 172, 177, 180, 189, 217, 227, 232, 242, 267, 275, 310, 320, 341, 363, 379, 386, 401, 421, 453, 474, 500, 523, 539, 558, 595, 600, 611, 671, 694, 698, 712, 728, 747, 771, 800, 809, 814, 834, 848, 874, 891, 893, 924, 932, 960, 964, 984, 987, 995, 1003, 1007, 1012, 1029, 1042, 1059, 1079, 1088, 1093, 1097, 1123, 1130, 1139, 1144, 1157, 1164, 1181, 1185, 1208, 1223, 1236, 1237, 1251, 1252, 1254, 1262, 1282, 1290, 1299, 1311, 1312, 1321, 1325, 1330, 1347, 1356, 1367, 1368, 1400, 1416, 1419, 1434, 1460, 1482, 1486, 1494, 1499, 1506, 1508, 1512, 1514, 1515, 1524, 1527, 1540, 1609, 1623, 3000, 3013, 3025, 3033, 3044, 3059, 3074, 3077, 3080, 3081, 3084, 3097, 3105, 3107, 3116, 3131, 3132, 3132, 3139, 3182, 3184, 3210, 3216, 3510, 3522
Zero-point energy: 259.8 kcal/mol
Entropy at 298.15 K (vibrations below 60 cm^-1 counted as 60): 652.5 J/(mol K)
Rotational constants (GHz): 0.403, 0.145, 0.128

CC[C@@H]1CC[C@H]2[C@@H](S(=O)(=O)c3ccncc3)C[C@@]3(NC)SCN[C@@]123, C17H25N3O2S2:

49
C17H25N3O2S2
H -0.6364 -3.3589 4.9748
N -0.5266 -4.5573 3.3077
H 2.7368 0.8627 0.1578
H 1.0858 0.9688 -3.6138
H 1.1719 -3.8816 0.4680
H -0.1695 -2.0446 -0.6962
C -0.8875 -1.3721 -0.2312
H -0.9113 0.4685 -2.8528
C -3.3687 1.5542 -2.5944
H -0.9843 0.4987 0.7471
C 0.7432 4.0691 0.5900
H 0.6716 0.2827 2.2350
N 1.1186 -0.1086 -1.8158
H 1.3253 4.5474 -0.2050
S 1.8966 2.4739 -1.9126
S 2.0945 -1.3345 1.4600
C 0.1478 0.6228 -0.9967
O 2.5384 -1.8255 0.1817
H 2.6932 0.4630 -3.0599
H -4.0242 2.4230 -2.5612
C 1.7188 0.8203 -2.7409
H 0.8166 -1.5559 4.0569
H -1.6314 2.6665 -2.0639
H -0.2676 -5.6120 1.5635
H -2.0341 -1.4382 -2.1044
C -1.8262 -0.7482 -1.2895
H 1.4121 3.8525 1.4194
C -1.1768 0.5833 -1.8012
H -1.4413 -1.9186 0.5310
C 0.9116 1.8675 -0.4701
H 2.1104 1.9410 1.3787
C -2.1402 1.7634 -1.7159
N 0.0628 2.8564 0.1449
C -0.2251 -3.4412 3.9777
C 0.7802 -3.7385 1.4638
H -3.9481 0.6878 -2.2788
C 0.5741 -2.4268 3.4650
C -0.0204 -4.6947 2.0810
C 1.0007 0.0500 1.2228
O 3.0584 -0.9418 2.4459
H -0.0056 4.7732 0.9458
H -2.7806 -0.5144 -0.8132
H -3.0726 1.3961 -3.6320
H -2.4490 1.9321 -0.6807
C 1.0686 -2.5865 2.1770
H 1.8279 -0.5601 -1.2502
C 1.8190 1.2264 0.6155
C -0.2055 -0.1150 0.2837
H -0.6519 3.1238 -0.5144

Frequencies (harmonic, cm-1): 23, 38, 56, 60, 87, 98, 117, 126, 137, 161, 167, 173, 184, 201, 213, 232, 241, 247, 261, 283, 310, 337, 347, 373, 379, 386, 407, 423, 457, 481, 494, 518, 555, 578, 584, 600, 617, 670, 694, 703, 712, 734, 742, 763, 798, 820, 831, 834, 866, 879, 883, 892, 909, 925, 955, 968, 982, 987, 993, 1003, 1008, 1008, 1022, 1043, 1063, 1067, 1088, 1098, 1105, 1120, 1126, 1136, 1146, 1158, 1166, 1183, 1190, 1192, 1220, 1225, 1237, 1242, 1245, 1252, 1257, 1281, 1292, 1297, 1305, 1317, 1332, 1335, 1336, 1347, 1348, 1355, 1367, 1397, 1408, 1418, 1434, 1462, 1488, 1490, 1497, 1504, 1505, 1507, 1508, 1511, 1516, 1519, 1520, 1532, 1610, 1623, 2999, 3012, 3027, 3038, 3043, 3052, 3065, 3068, 3070, 3086, 3091, 3098, 3109, 3113, 3120, 3127, 3133, 3139, 3154, 3182, 3184, 3206, 3220, 3513, 3581
Zero-point energy: 260.0 kcal/mol
Entropy at 298.15 K (vibrations below 60 cm^-1 counted as 60): 649.0 J/(mol K)
Rotational constants (GHz): 0.356, 0.156, 0.134